Computed bonds broken and formed (gas phase, 298.15 K, bond dissociation enthalpies in kJ/mol, machine-learned potential, ±1.9 kJ/mol)

N#CCC(O)CF + hydrogen bromide (Br) → N#CCBr + OCCF
Broken: C-C in N#CCC(O)CF 332.9, Br-H in hydrogen bromide (Br) 364.7
Formed: C-Br in N#CCBr 242.7, C-H in OCCF 399.0
ΔH = 697.6 - 641.7 = 55.9 kJ/mol